# Computed reaction enthalpies from bond strengths (gas phase, 298.15 K, bond dissociation enthalpies in kJ/mol, ±2 kJ/mol)

O=C(O)CS(=O)(=O)NCCc1ccccc1 + water, O -> O=C(O)CS(=O)(=O)NCO + toluene, Cc1ccccc1: ΔH 32.8 kJ/mol
  broken: C-C in O=C(O)CS(=O)(=O)NCCc1ccccc1 308.8, O-H in water, O 496.4
  formed: C-O in O=C(O)CS(=O)(=O)NCO 397.7, C-H in toluene, Cc1ccccc1 374.7

CC(=O)NCC(=O)OCCl + water, O -> acetic acid, CC(=O)O + NCC(=O)OCCl: ΔH 27.3 kJ/mol
  broken: C-N in CC(=O)NCC(=O)OCCl 404.6, O-H in water, O 496.4
  formed: C-O in acetic acid, CC(=O)O 457.5, N-H in NCC(=O)OCCl 416.2

COC(O)(CCl)CC(N)=O + hydrogen chloride, Cl -> NC(=O)CC(O)(Cl)CCl + methanol, CO: ΔH 22.4 kJ/mol
  broken: C-O in COC(O)(CCl)CC(N)=O 360.8, Cl-H in hydrogen chloride, Cl 431.1
  formed: C-Cl in NC(=O)CC(O)(Cl)CCl 331.4, O-H in methanol, CO 438.1

CCN1Cc2ccnnc2C(CN)C1 + chloromethane, CCl -> methane, C + CCN1Cc2ccnnc2C(Cl)(CN)C1: ΔH -24.7 kJ/mol
  broken: H-C in CCN1Cc2ccnnc2C(CN)C1 368.0, C-Cl in chloromethane, CCl 349.7
  formed: H-C in methane, C 438.0, C-Cl in CCN1Cc2ccnnc2C(Cl)(CN)C1 304.4